Bond dissociation enthalpies, computed (isolated molecules, 298.15 K, some bonds left out, from a machine-learned potential, ±0.02 eV)

CC(C)(C)C1CCCCC1Cl

{"bond": "C-C", "radicals_formed": "C[C](C)C + ClC1[CH]CCCC1", "bond_dissociation_enthalpy_ev": 3.502}
{"bond": "C-C", "radicals_formed": "[CH3] + C[C](C)C1CCCCC1Cl", "bond_dissociation_enthalpy_ev": 3.612}
{"bond": "C-Cl", "radicals_formed": "CC(C)(C)C1[CH]CCCC1 + [Cl]", "bond_dissociation_enthalpy_ev": 3.645}
{"bond": "C-H", "radicals_formed": "CC(C)(C)[C]1CCCCC1Cl + [H]", "bond_dissociation_enthalpy_ev": 4.036}
{"bond": "C-H", "radicals_formed": "CC(C)(C)C1CCCC[C]1Cl + [H]", "bond_dissociation_enthalpy_ev": 4.203}
{"bond": "C-H", "radicals_formed": "CC(C)(C)C1CCC[CH]C1Cl + [H]", "bond_dissociation_enthalpy_ev": 4.259}
{"bond": "C-H", "radicals_formed": "CC(C)(C)C1C[CH]CCC1Cl + [H]", "bond_dissociation_enthalpy_ev": 4.297}
{"bond": "C-H", "radicals_formed": "CC(C)(C)C1[CH]CCCC1Cl + [H]", "bond_dissociation_enthalpy_ev": 4.306}
{"bond": "C-H", "radicals_formed": "CC(C)(C)C1CC[CH]CC1Cl + [H]", "bond_dissociation_enthalpy_ev": 4.315}
{"bond": "C-H", "radicals_formed": "[CH2]C(C)(C)C1CCCCC1Cl + [H]", "bond_dissociation_enthalpy_ev": 4.422}

CC(C)(C)C1CCCC(Cl)O1

{"bond": "C-Cl", "radicals_formed": "CC(C)(C)C1CCC[CH]O1 + [Cl]", "bond_dissociation_enthalpy_ev": 3.706}
{"bond": "C-C", "radicals_formed": "C[C](C)C + ClC1CCC[CH]O1", "bond_dissociation_enthalpy_ev": 3.739}
{"bond": "C-C", "radicals_formed": "[CH3] + C[C](C)C1CCCC(Cl)O1", "bond_dissociation_enthalpy_ev": 3.797}
{"bond": "C-H", "radicals_formed": "CC(C)(C)[C]1CCCC(Cl)O1 + [H]", "bond_dissociation_enthalpy_ev": 4.183}
{"bond": "C-H", "radicals_formed": "CC(C)(C)C1CCC[C](Cl)O1 + [H]", "bond_dissociation_enthalpy_ev": 4.189}
{"bond": "C-H", "radicals_formed": "CC(C)(C)C1C[CH]CC(Cl)O1 + [H]", "bond_dissociation_enthalpy_ev": 4.324}
{"bond": "C-H", "radicals_formed": "CC(C)(C)C1[CH]CCC(Cl)O1 + [H]", "bond_dissociation_enthalpy_ev": 4.334}
{"bond": "C-H", "radicals_formed": "[CH2]C(C)(C)C1CCCC(Cl)O1 + [H]", "bond_dissociation_enthalpy_ev": 4.420}

C=Cc1ccc(C(C)(C)C)s1

{"bond": "C-C", "radicals_formed": "C=Cc1ccc([C](C)C)s1 + [CH3]", "bond_dissociation_enthalpy_ev": 3.059}
{"bond": "C-H", "radicals_formed": "C=[C]c1ccc(C(C)(C)C)s1 + [H]", "bond_dissociation_enthalpy_ev": 4.421}
{"bond": "C-H", "radicals_formed": "[CH2]C(C)(C)c1ccc(C=C)s1 + [H]", "bond_dissociation_enthalpy_ev": 4.448}
{"bond": "C-C", "radicals_formed": "C=Cc1cc[c]s1 + C[C](C)C", "bond_dissociation_enthalpy_ev": 4.556}
{"bond": "C-H", "radicals_formed": "[CH]=Cc1ccc(C(C)(C)C)s1 + [H]", "bond_dissociation_enthalpy_ev": 4.845}
{"bond": "C-H", "radicals_formed": "C=Cc1c[c]c(C(C)(C)C)s1 + [H]", "bond_dissociation_enthalpy_ev": 4.976}
{"bond": "C-H", "radicals_formed": "C=Cc1[c]cc(C(C)(C)C)s1 + [H]", "bond_dissociation_enthalpy_ev": 5.000}
{"bond": "C-C", "radicals_formed": "[CH]=C + CC(C)(C)c1cc[c]s1", "bond_dissociation_enthalpy_ev": 5.288}

CC1CCCC(C(C)(C)C)N1

{"bond": "C-C", "radicals_formed": "CC1CCC[CH]N1 + C[C](C)C", "bond_dissociation_enthalpy_ev": 3.401}
{"bond": "C-C", "radicals_formed": "[CH3] + CC(C)(C)C1CCC[CH]N1", "bond_dissociation_enthalpy_ev": 3.630}
{"bond": "C-C", "radicals_formed": "C[C](C)C1CCCC(C)N1 + [CH3]", "bond_dissociation_enthalpy_ev": 3.715}
{"bond": "C-H", "radicals_formed": "C[C]1CCCC(C(C)(C)C)N1 + [H]", "bond_dissociation_enthalpy_ev": 3.952}
{"bond": "C-H", "radicals_formed": "CC1CCC[C](C(C)(C)C)N1 + [H]", "bond_dissociation_enthalpy_ev": 3.957}
{"bond": "N-H", "radicals_formed": "CC1CCCC(C(C)(C)C)[N]1 + [H]", "bond_dissociation_enthalpy_ev": 4.074}
{"bond": "C-H", "radicals_formed": "CC1C[CH]CC(C(C)(C)C)N1 + [H]", "bond_dissociation_enthalpy_ev": 4.308}
{"bond": "C-H", "radicals_formed": "CC1CC[CH]C(C(C)(C)C)N1 + [H]", "bond_dissociation_enthalpy_ev": 4.324}
{"bond": "C-H", "radicals_formed": "CC1[CH]CCC(C(C)(C)C)N1 + [H]", "bond_dissociation_enthalpy_ev": 4.368}
{"bond": "C-H", "radicals_formed": "[CH2]C(C)(C)C1CCCC(C)N1 + [H]", "bond_dissociation_enthalpy_ev": 4.410}
{"bond": "C-H", "radicals_formed": "[CH2]C1CCCC(C(C)(C)C)N1 + [H]", "bond_dissociation_enthalpy_ev": 4.429}

C=CC(=C)N(C)C

{"bond": "C-N", "radicals_formed": "C=CC(=C)[N]C + [CH3]", "bond_dissociation_enthalpy_ev": 3.033}
{"bond": "C-N", "radicals_formed": "C=[C]C=C + C[N]C", "bond_dissociation_enthalpy_ev": 3.623}
{"bond": "C-H", "radicals_formed": "[CH2]N(C)C(=C)C=C + [H]", "bond_dissociation_enthalpy_ev": 3.943}
{"bond": "C-H", "radicals_formed": "C=[C]C(=C)N(C)C + [H]", "bond_dissociation_enthalpy_ev": 4.505}
{"bond": "C-C", "radicals_formed": "[CH]=C + C=[C]N(C)C", "bond_dissociation_enthalpy_ev": 4.726}
{"bond": "C-H", "radicals_formed": "[CH]=CC(=C)N(C)C + [H]", "bond_dissociation_enthalpy_ev": 4.837}
{"bond": "C-H", "radicals_formed": "[CH]=C(C=C)N(C)C + [H]", "bond_dissociation_enthalpy_ev": 4.919}

FC(F)c1ncn[nH]1

{"bond": "C-H", "radicals_formed": "F[C](F)c1ncn[nH]1 + [H]", "bond_dissociation_enthalpy_ev": 4.507}
{"bond": "C-F", "radicals_formed": "[F] + F[CH]c1ncn[nH]1", "bond_dissociation_enthalpy_ev": 4.688}
{"bond": "C-C", "radicals_formed": "F[CH]F + [c]1ncn[nH]1", "bond_dissociation_enthalpy_ev": 4.777}
{"bond": "N-H", "radicals_formed": "FC(F)C1=NC=N[N]1 + [H]", "bond_dissociation_enthalpy_ev": 4.830}
{"bond": "C-H", "radicals_formed": "FC(F)c1n[c]n[nH]1 + [H]", "bond_dissociation_enthalpy_ev": 5.187}

CCCCCCSC

{"bond": "C-S", "radicals_formed": "[CH2]CCCCC + C[S]", "bond_dissociation_enthalpy_ev": 3.149}
{"bond": "C-S", "radicals_formed": "CCCCCC[S] + [CH3]", "bond_dissociation_enthalpy_ev": 3.163}
{"bond": "C-C", "radicals_formed": "[CH2]CCCC + [CH2]SC", "bond_dissociation_enthalpy_ev": 3.526}
{"bond": "C-C", "radicals_formed": "[CH2]CCC + [CH2]CSC", "bond_dissociation_enthalpy_ev": 3.809}
{"bond": "C-C", "radicals_formed": "[CH2]C + [CH2]CCCSC", "bond_dissociation_enthalpy_ev": 3.834}
{"bond": "C-C", "radicals_formed": "[CH2]CC + [CH2]CCSC", "bond_dissociation_enthalpy_ev": 3.847}
{"bond": "C-C", "radicals_formed": "[CH3] + [CH2]CCCCSC", "bond_dissociation_enthalpy_ev": 3.876}
{"bond": "C-H", "radicals_formed": "CCCCC[CH]SC + [H]", "bond_dissociation_enthalpy_ev": 4.016}
{"bond": "C-H", "radicals_formed": "[CH2]SCCCCCC + [H]", "bond_dissociation_enthalpy_ev": 4.037}
{"bond": "C-H", "radicals_formed": "CCCC[CH]CSC + [H]", "bond_dissociation_enthalpy_ev": 4.215}
{"bond": "C-H", "radicals_formed": "C[CH]CCCCSC + [H]", "bond_dissociation_enthalpy_ev": 4.272}
{"bond": "C-H", "radicals_formed": "CCC[CH]CCSC + [H]", "bond_dissociation_enthalpy_ev": 4.286}
{"bond": "C-H", "radicals_formed": "CC[CH]CCCSC + [H]", "bond_dissociation_enthalpy_ev": 4.287}
{"bond": "C-H", "radicals_formed": "[CH2]CCCCCSC + [H]", "bond_dissociation_enthalpy_ev": 4.396}

CC(=O)C=C(O)NC(C)=O

{"bond": "C-N", "radicals_formed": "CC(=O)C=C([NH])O + C[C]=O", "bond_dissociation_enthalpy_ev": 3.667}
{"bond": "C-C", "radicals_formed": "[CH3] + CC(=O)NC(O)=C[C]=O", "bond_dissociation_enthalpy_ev": 3.810}
{"bond": "C-C", "radicals_formed": "CC(=O)C=C(O)N[C]=O + [CH3]", "bond_dissociation_enthalpy_ev": 3.928}
{"bond": "O-H", "radicals_formed": "CC(=O)C=C([O])NC(C)=O + [H]", "bond_dissociation_enthalpy_ev": 4.062}
{"bond": "C-H", "radicals_formed": "[CH2]C(=O)C=C(O)NC(C)=O + [H]", "bond_dissociation_enthalpy_ev": 4.153}
{"bond": "C-H", "radicals_formed": "[CH2]C(=O)NC(O)=CC(C)=O + [H]", "bond_dissociation_enthalpy_ev": 4.235}
{"bond": "N-H", "radicals_formed": "CC(=O)C=C(O)[N]C(C)=O + [H]", "bond_dissociation_enthalpy_ev": 4.310}
{"bond": "C-C", "radicals_formed": "C[C]=O + [CH]=C(O)NC(C)=O", "bond_dissociation_enthalpy_ev": 4.934}
{"bond": "C-H", "radicals_formed": "CC(=O)[C]=C(O)NC(C)=O + [H]", "bond_dissociation_enthalpy_ev": 5.098}
{"bond": "C-O", "radicals_formed": "CC(=O)C=[C]NC(C)=O + [OH]", "bond_dissociation_enthalpy_ev": 5.236}